# Calculated conformers (gas phase, atoms numbered as in the SMILES, hydrogens last, machine-learned potential, ±0.1 kcal/mol)

## C=C[C@H](OC)[Si@@](C)(CNN)c1noc(Sc2nnon2)n1

conformer	shape	energy above the lowest (kcal/mol)
1	C1-C2-C3-O4 -134°; C2-C3-O4-C5 71°; C2-C3-Si6-C7 63°; C3-Si6-C8-N9 56°; Si6-C8-N9-N10 -178°	0.00
2	C1-C2-C3-O4 15°; C2-C3-O4-C5 80°; C2-C3-Si6-C7 62°; C3-Si6-C8-N9 81°; Si6-C8-N9-N10 -65°	1.04
3	C1-C2-C3-O4 -137°; C2-C3-O4-C5 74°; C2-C3-Si6-C7 -65°; C3-Si6-C8-N9 52°; Si6-C8-N9-N10 92°; hydrogen bond N9-H···O4 2.25 Å; hydrogen bond N10-H···N12 2.29 Å	1.22
4	C1-C2-C3-O4 -140°; C2-C3-O4-C5 67°; C2-C3-Si6-C7 50°; C3-Si6-C8-N9 -70°; Si6-C8-N9-N10 170°; hydrogen bond N9-H···O4 2.28 Å	2.58
5	C1-C2-C3-O4 17°; C2-C3-O4-C5 79°; C2-C3-Si6-C7 -51°; C3-Si6-C8-N9 -162°; Si6-C8-N9-N10 -176°	2.69

## O=C(NC1CCCC1)c1nn[nH]n1

conformer	shape	energy above the lowest (kcal/mol)
1	O1-C2-N3-C4 2°; C2-N3-C4-C5 -168°; O1-C2-C9-N10 -176°	0.00
2	O1-C2-N3-C4 -3°; C2-N3-C4-C5 161°; O1-C2-C9-N10 178°	0.31
3	O1-C2-N3-C4 0°; C2-N3-C4-C5 -56°; O1-C2-C9-N10 179°	0.45
4	O1-C2-N3-C4 1°; C2-N3-C4-C5 171°; O1-C2-C9-N10 -1°	1.78

## CN(C)[C@H]1CCC[C@H]1C(=O)OO

conformer	shape	energy above the lowest (kcal/mol)
1	C1-N2-C4-C5 54°; C7-C8-C9-O10 40°; C8-C9-O11-O12 -179°; C9-O11-O12-H27 0°; hydrogen bond O12-H···O10 1.83 Å	0.00
2	C1-N2-C4-C5 174°; C7-C8-C9-O10 -136°; C8-C9-O11-O12 179°; C9-O11-O12-H27 0°; hydrogen bond O12-H···O10 1.82 Å	1.21
3	C1-N2-C4-C5 86°; C7-C8-C9-O10 15°; C8-C9-O11-O12 0°; C9-O11-O12-H27 -68°; hydrogen bond O12-H···N2 1.76 Å	2.58
4	C1-N2-C4-C5 173°; C7-C8-C9-O10 40°; C8-C9-O11-O12 -177°; C9-O11-O12-H27 -3°; hydrogen bond O12-H···O10 1.83 Å	2.68

## CN(C)[C@H]1CCC[C@@H]1C(=O)OO

conformer	shape	energy above the lowest (kcal/mol)
1	C1-N2-C4-C5 56°; C7-C8-C9-O10 -67°; C8-C9-O11-O12 -178°; C9-O11-O12-H27 0°; hydrogen bond O12-H···O10 1.83 Å	0.00
2	C1-N2-C4-C5 56°; C7-C8-C9-O10 122°; C8-C9-O11-O12 179°; C9-O11-O12-H27 0°; hydrogen bond O12-H···O10 1.83 Å	1.08
3	C1-N2-C4-C5 -66°; C7-C8-C9-O10 -64°; C8-C9-O11-O12 -179°; C9-O11-O12-H27 1°; hydrogen bond O12-H···O10 1.83 Å	1.26
4	C1-N2-C4-C5 -50°; C7-C8-C9-O10 -57°; C8-C9-O11-O12 180°; C9-O11-O12-H27 -1°; hydrogen bond O12-H···O10 1.83 Å	1.44
5	C1-N2-C4-C5 77°; C7-C8-C9-O10 -15°; C8-C9-O11-O12 -14°; C9-O11-O12-H27 69°; hydrogen bond O12-H···N2 1.78 Å	2.13

## C=C(C)/C=C/c1cccc(-c2cccs2)c1

conformer	shape	energy above the lowest (kcal/mol)
1	C1-C2-C4-C5 -179°; C4-C5-C6-C7 -166°; C9-C10-C11-C12 -25°	0.00
2	C1-C2-C4-C5 180°; C4-C5-C6-C7 -8°; C9-C10-C11-C12 152°	0.04
3	C1-C2-C4-C5 179°; C4-C5-C6-C7 -10°; C9-C10-C11-C12 -24°	0.05
4	C1-C2-C4-C5 -178°; C4-C5-C6-C7 -166°; C9-C10-C11-C12 155°	0.10

## OCCC#CCF

conformer	shape	energy above the lowest (kcal/mol)
1	H8-O1-C2-C3 61°; O1-C2-C3-C4 -61°	0.00
2	H8-O1-C2-C3 179°; O1-C2-C3-C4 180°	1.15
3	H8-O1-C2-C3 173°; O1-C2-C3-C4 -66°	1.95
4	H8-O1-C2-C3 63°; O1-C2-C3-C4 61°	2.24